**Conformers of C#CCNC(=O)[C@@H](N)C=C, computed (gas phase, atoms numbered as in the SMILES, hydrogens last, machine-learned potential, ±0.4 kJ/mol)**

| conformer | shape | relative energy (kJ/mol) |
| --- | --- | --- |
| 1 | C2-C3-N4-C5 129°; C3-N4-C5-O6 2°; N4-C5-C7-N8 12°; C5-C7-N8-H16 -156°; C5-C7-C9-C10 -139° | 0.0 |
| 2 | C2-C3-N4-C5 -157°; C3-N4-C5-O6 0°; N4-C5-C7-N8 -24°; C5-C7-N8-H16 -73°; C5-C7-C9-C10 110° | 2.6 |
| 3 | C2-C3-N4-C5 167°; C3-N4-C5-O6 1°; N4-C5-C7-N8 -155°; C5-C7-N8-H16 -34°; C5-C7-C9-C10 109° | 3.8 |
| 4 | C2-C3-N4-C5 125°; C3-N4-C5-O6 3°; N4-C5-C7-N8 22°; C5-C7-N8-H16 -166°; C5-C7-C9-C10 126° | 5.3 |
| 5 | C2-C3-N4-C5 -167°; C3-N4-C5-O6 -2°; N4-C5-C7-N8 24°; C5-C7-N8-H16 -168°; C5-C7-C9-C10 126° | 5.8 |